## Computed enthalpies of isomers of C8H14ClNO (gas phase, 298.15 K, machine-learned potential, ±0.009 eV)

isomer	enthalpy above the lowest of these (eV)
C[C@@H]1CC[C@@H](/C=N\O)[C@H](Cl)C1	0.000
C[C@@H]1CC[C@@H](/C=N/O)[C@@H](Cl)C1	0.001
C[C@@H]1CC[C@@H](/C=N/O)[C@H](Cl)C1	0.006
C[C@@H]1CC[C@@H](/C=N\O)[C@@H](Cl)C1	0.009